Bond lengths and angles of CN[C@](COC)(c1nn[nH]n1)[Si](C)(C)C (calculated, gas phase, atoms numbered as in the SMILES, hydrogens last)

bond: length (Å)
C1-N2: 1.459
N2-C3: 1.463
C3-C4: 1.530
C4-O5: 1.412
O5-C6: 1.409
C3-C7: 1.494
C7:N8: 1.360
N8:N9: 1.308
N9:N10: 1.315
N10:N11: 1.325
C3-Si12: 1.932
Si12-C13: 1.867
Si12-C14: 1.865
Si12-C15: 1.865
N11:C7: 1.332

angle: value (degrees)
C1-N2-C3: 116.2
N2-C3-C4: 114.2
N2-C3-C7: 110.4
N2-C3-Si12: 105.8
C4-C3-C7: 108.6
C4-C3-Si12: 110.9
C7-C3-Si12: 106.6
C3-C4-O5: 107.4
C4-O5-C6: 111.5
C3-C7-N8: 125.2
C3-C7-N11: 123.0
N8-C7-N11: 111.7
C7-N8-N9: 106.5
N8-N9-N10: 105.8